Bond dissociation enthalpies, calculated (isolated molecules, 298.15 K, some bonds left out, ±2 kJ/mol):

CN(C)c1cc(-c2ccccc2)ccn1:

bond: radicals formed; bond dissociation enthalpy (kJ/mol)
C-N: [CH3] + C[N]c1cc(-c2ccccc2)ccn1; 310
C-N: C[N]C + [c]1cc(-c2ccccc2)ccn1; 402
C-C: CN(C)c1c[c]ccn1 + [c]1ccccc1; 491
C-H: [CH2]N(C)c1cc(-c2ccccc2)ccn1 + [H]; 378
C-H: CN(C)c1[c]c(-c2ccccc2)ccn1 + [H]; 465
C-H: CN(C)c1cc(-c2[c]cccc2)ccn1 + [H]; 471
C-H: CN(C)c1cc(-c2c[c]ccc2)ccn1 + [H]; 471
C-H: CN(C)c1cc(-c2cc[c]cc2)ccn1 + [H]; 472
C-H: CN(C)c1cc(-c2ccccc2)[c]cn1 + [H]; 479
C-H: CN(C)c1cc(-c2ccccc2)c[c]n1 + [H]; 446

COC(=O)COC=CC=O:

C-O: [CH3] + [O]C(=O)COC=CC=O; 378
C-O: C[O] + O=[C]COC=CC=O; 420
C-C: CO[C]=O + [CH2]OC=CC=O; 375
C-O: [CH2]C(=O)OC + [O]C=CC=O; 255
C-O: COC(=O)C[O] + [CH]=CC=O; 438
C-C: [CH]=COCC(=O)OC + [CH]=O; 421
C-H: [CH2]OC(=O)COC=CC=O + [H]; 421
C-H: COC(=O)[CH]OC=CC=O + [H]; 387
C-H: COC(=O)CO[C]=CC=O + [H]; 462
C-H: COC(=O)COC=[C]C=O + [H]; 476
C-H: COC(=O)COC=C[C]=O + [H]; 376

CN(C)C=CC(O)B(O)O:

C-N: [CH3] + C[N]C=CC(O)B(O)O; 263
C-N: C[N]C + [CH]=CC(O)B(O)O; 405
C-C: [CH]=CN(C)C + O[CH]B(O)O; 374
C-O: CN(C)C=C[CH]B(O)O + [OH]; 307
C-B: CN(C)C=C[CH]O + O[B]O; 345
B-O: CN(C)C=CC(O)[B]O + [OH]; 631
C-H: [CH2]N(C)C=CC(O)B(O)O + [H]; 380
C-H: CN(C)[C]=CC(O)B(O)O + [H]; 441
C-H: CN(C)C=[C]C(O)B(O)O + [H]; 458
C-H: CN(C)C=C[C](O)B(O)O + [H]; 309
O-H: CN(C)C=CC([O])B(O)O + [H]; 425

O=C(C=CCCl)CS:

C-C: O=[C]CS + [CH]=CCCl; 403
C-C: [CH]=CC(=O)CS + [CH2]Cl; 414
C-Cl: [CH2]C=CC(=O)CS + [Cl]; 275
C-C: O=[C]C=CCCl + [CH2]S; 321
C-S: [CH2]C(=O)C=CCCl + [SH]; 282
C-H: O=C([C]=CCCl)CS + [H]; 460
C-H: O=C(C=[C]CCl)CS + [H]; 452
C-H: O=C(C=C[CH]Cl)CS + [H]; 337
C-H: O=C([CH]S)C=CCCl + [H]; 335
S-H: O=C(C=CCCl)C[S] + [H]; 365

CC(C)(C)CC(=N)C=O:

C-C: [CH3] + C[C](C)CC(=N)C=O; 363
C-C: C[C](C)C + [CH2]C(=N)C=O; 323
C-C: [CH2]C(C)(C)C + N=[C]C=O; 375
C-C: CC(C)(C)C[C]=N + [CH]=O; 337
C-H: [CH2]C(C)(C)CC(=N)C=O + [H]; 430
C-H: CC(C)(C)[CH]C(=N)C=O + [H]; 378
N-H: CC(C)(C)CC(=[N])C=O + [H]; 381
C-H: CC(C)(C)CC(=N)[C]=O + [H]; 383

CS(=O)CC(N)=S:

C-S: [CH3] + NC(=S)C[S]=O; 241
C-S: C[S]=O + [CH2]C(N)=S; 204
C-C: [CH2]S(C)=O + N[C]=S; 373
C-N: CS(=O)C[C]=S + [NH2]; 429
C-H: [CH2]S(=O)CC(N)=S + [H]; 427
C-H: CS(=O)[CH]C(N)=S + [H]; 386
N-H: CS(=O)CC([NH])=S + [H]; 424